Isomers of C16H25BrN2O, computed (gas phase, 298.15 K, machine-learned potential, ±0.013 eV)

isomer: ΔH relative to the lowest isomer listed (eV)
CC(C)(C)C(C)(C)c1c[nH]c(OCBr)c1/C=N\C1CC1: 0.132
CC(C)(C)C(C)(C)c1c[nH]c(OCBr)c1/C=N/C1CC1: 0.000